Electron affinities of radicals (computed, gas phase, 298.15 K, machine-learned potential, ±0.5 kcal/mol)

| radical | anion | electron affinity (kcal/mol) |
| --- | --- | --- |
| N#C[CH]Nc1cccc(S)c1 | N#C[CH-]Nc1cccc(S)c1 | 36.2 |
| CC(=O)OCNC(=O)NC[NH] | CC(=O)OCNC(=O)NC[NH-] | 36.4 |
| CC(=O)CC(=O)[CH]O | CC(=O)CC(=O)[CH-]O | 42.6 |
| [CH2]C(=O)OCNC(=O)NCN | [CH2-]C(=O)OCNC(=O)NCN | 51.5 |
| N#CC[N]c1cccc(S)c1 | N#CC[N-]c1cccc(S)c1 | 57.0 |
| N#CCNc1cccc([S])c1 | N#CCNc1cccc([S-])c1 | 59.6 |
| [CH2]S(=O)(=O)C=CC=Nc1ccc(C)cc1 | [CH2-]S(=O)(=O)C=CC=Nc1ccc(C)cc1 | 62.0 |
| CC(=O)CC(=O)C[O] | CC(=O)CC(=O)C[O-] | 62.5 |
| [CH2]C(=O)CC(=O)CO | [CH2-]C(=O)CC(=O)CO | 63.9 |
| CC(=O)OCNC(=O)[N]CN | CC(=O)OCNC(=O)[N-]CN | 65.1 |
| CC(=O)OC[N]C(=O)NCN | CC(=O)OC[N-]C(=O)NCN | 66.4 |
| CC(=O)[CH]C(=O)CO | CC(=O)[CH-]C(=O)CO | 73.2 |